A distorted molecule: calculated positions (Å) and forces (eV/Å, ±0.009); atoms in the order of the SMILES, hydrogens last

C=CC[C@H]1CC[C@H](COC)C1

Energy above the relaxed shape: 0.585 eV

atom x y z Fx Fy Fz
C1 0.548 -3.848 0.897 0.057 -0.046 -0.021
C2 -0.289 -3.055 0.230 -0.100 -0.089 0.098
C3 -1.180 -2.032 0.861 0.001 0.361 -1.245
C4 -0.898 -0.614 0.243 0.925 -0.287 9.652
C5 -1.794 0.452 0.975 0.093 -0.232 -1.236
C6 -1.094 1.757 0.603 -0.042 0.081 0.065
C7 0.418 1.435 0.655 0.061 -0.023 0.031
C8 1.169 1.995 -0.535 -0.002 0.009 0.021
O9 0.677 1.398 -1.717 -0.007 -0.002 -0.002
C10 1.351 1.875 -2.855 -0.001 0.012 -0.031
C11 0.508 -0.106 0.739 -0.429 -0.052 -1.162
H12 0.624 -3.801 1.976 -0.005 0.004 0.001
H13 1.177 -4.563 0.386 0.000 0.014 0.014
H14 -0.334 -3.127 -0.852 0.007 -0.012 -0.006
H15 -1.068 -2.071 1.948 0.080 0.380 -0.139
H16 -2.223 -2.272 0.635 -0.036 -0.121 0.038
H17 -0.989 -0.582 -0.716 -0.567 0.188 -5.921
H18 -2.821 0.396 0.611 -0.081 0.154 0.073
H19 -1.819 0.328 2.062 0.227 -0.315 -0.191
H20 -1.361 2.588 1.256 0.009 0.025 0.004
H21 -1.364 2.034 -0.417 -0.001 0.006 0.009
H22 0.867 1.882 1.544 0.004 0.007 0.006
H23 2.243 1.788 -0.439 -0.006 0.006 0.001
H24 1.042 3.085 -0.589 -0.002 -0.002 -0.013
H25 0.922 1.379 -3.722 0.004 0.003 0.009
H26 1.230 2.958 -2.964 -0.001 -0.016 0.007
H27 2.421 1.649 -2.806 -0.001 -0.001 0.004
H28 1.288 -0.511 0.095 0.183 0.103 0.068
H29 0.736 -0.414 1.764 -0.371 -0.158 -0.134